## Heats of reaction, calculated (gas phase, 298.15 K, machine-learned potential, ±0.8 kcal/mol)

reaction	type	heat of reaction (kcal/mol)	ΔG (kcal/mol)
CC(=O)NCNC(=O)NCN + methane, C = ethane, CC + NCNC(=O)NCNC=O	exchange of groups with methane	9.9	9.9
CC(=O)NCNC(=O)NCN + chlorine, ClCl = CC(=O)NCNC(=O)NC(N)Cl + hydrogen chloride, Cl	chlorination of a saturated carbon	-32.4	-31.4
CC(=O)NCNC(=O)NCO + chlorine, ClCl = O=C(CCl)NCNC(=O)NCO + hydrogen chloride, Cl	chlorination of a saturated carbon	-25.4	-24.3
CC(=O)NCNC(=O)NCO + water, O = CC(=O)NCNC(=O)O + NCO	hydrolysis of the C(=O)-N bond	5.5	3.5
CC(=O)NCNC(=O)NCOC(C)=O + methane, C = ethane, CC + CC(=O)OCNC(=O)NCNC=O	exchange of groups with methane	9.5	9.0
CC(=O)NCNC(=O)NCOC(C)=O + water, O = CC(=O)NCNC(=O)NCO + acetic acid, CC(=O)O	hydrolysis of the C(=O)-O bond	2.4	0.7
CC(=O)NCNC(=O)NCS(C)(=O)=O + water, O = acetic acid, CC(=O)O + CS(=O)(=O)CNC(=O)NCN	hydrolysis of the C(=O)-N bond	7.7	4.9
CC(=O)NCNC(=O)NCS(C)(=O)=O + chlorine, ClCl = CC(=O)NC(Cl)NC(=O)NCS(C)(=O)=O + hydrogen chloride, Cl	chlorination of a saturated carbon	-22.5	-23.2
CC(=O)OCNC(=O)NCBr + water, O = CC(=O)OCNC(=O)O + NCBr	hydrolysis of the C(=O)-N bond	0.6	-1.2
CC(=O)OCNC(=O)NCBr + chlorine, ClCl = CC(=O)OC(Cl)NC(=O)NCBr + hydrogen chloride, Cl	chlorination of a saturated carbon	-25.7	-25.3
CC(=O)OCNC(=O)NCC(=O)O + chlorine, ClCl = CC(=O)OC(Cl)NC(=O)NCC(=O)O + hydrogen chloride, Cl	chlorination of a saturated carbon	-26.4	-27.4
CC(=O)OCNC(=O)NCC(=O)O + water, O = CC(=O)OCNC(=O)O + glycine, NCC(=O)O	hydrolysis of the C(=O)-N bond	3.7	0.3
CC(=O)OCNC(=O)NCC(C)(C)C + water, O = CC(=O)OCN + CC(C)(C)CNC(=O)O	hydrolysis of the C(=O)-N bond	3.1	0.6
CC(=O)OCNC(=O)NCC(C)(C)C + water, O = CC(=O)OCNC(=O)O + CC(C)(C)CN	hydrolysis of the C(=O)-N bond	5.5	3.6
CC(=O)OCNC(=O)NCC(C)C + water, O = CC(=O)OCNC(=O)O + CC(C)CN	hydrolysis of the C(=O)-N bond	5.1	3.6
CC(=O)OCNC(=O)NCC(C)C + chlorine, ClCl = CC(=O)OC(Cl)NC(=O)NCC(C)C + hydrogen chloride, Cl	chlorination of a saturated carbon	-27.4	-26.4